Geometry and vibrations, calculated (gas phase, Å, at the energy minimum)

**O/N=C/Cl, CH2ClNO**

Vibrational wavenumbers, cm⁻¹: 273, 309, 386, 470, 896, 926, 981, 1268, 1401, 1654, 3184, 3843
Zero-point energy: 0.967 eV
Entropy at 298.15 K (vibrations below 60 cm^-1 counted as 60): 285.8 J/(mol K)
Rotational constants (GHz): 61.150, 2.702, 2.588

6
O/N=C/Cl
O -0.959 -0.626 0.862
C 0.295 0.464 -0.550
H -0.811 -1.296 1.532
N 0.333 -0.409 0.369
H -0.608 0.953 -0.890
Cl 1.750 0.913 -1.323

**CNCC(=O)c1cccc(F)c1, C9H10FNO**

Vibrational wavenumbers, cm⁻¹: 34, 60, 124, 142, 155, 204, 241, 277, 303, 411, 424, 427, 488, 506, 537, 618, 667, 695, 755, 798, 814, 884, 912, 923, 964, 994, 1002, 1019, 1044, 1100, 1147, 1159, 1176, 1192, 1218, 1288, 1298, 1319, 1344, 1370, 1454, 1470, 1480, 1501, 1510, 1523, 1534, 1638, 1656, 1746, 3006, 3024, 3078, 3082, 3127, 3197, 3213, 3220, 3221, 3527
Zero-point energy: 4.788 eV
Entropy at 298.15 K (vibrations below 60 cm^-1 counted as 60): 435.8 J/(mol K)
Rotational constants (GHz): 2.256, 0.464, 0.403

22
CNCC(=O)c1cccc(F)c1
H 0.039 -2.084 1.032
F 2.525 3.028 -1.950
H 1.367 2.261 0.248
H 2.364 1.231 -3.783
H -3.308 -0.884 1.616
C 0.692 0.327 -0.409
N -1.418 -1.374 2.347
H 1.227 -0.969 -3.498
H 0.162 -1.537 -1.354
H -0.804 -1.086 3.098
C 1.914 1.845 -1.786
H -2.391 0.533 2.164
C -2.603 -0.522 2.364
H -3.083 -0.600 3.337
C 1.334 1.557 -0.569
H -1.387 -1.411 0.274
C -0.692 -1.274 1.105
C 0.071 0.035 0.919
C 1.254 -0.264 -2.681
C 1.891 0.959 -2.851
O 0.195 0.810 1.845
C 0.652 -0.581 -1.467

**CS(=O)(=O)[C@@H]1C[C@@H]1/C=C/CF, C7H11FO2S**

Vibrational wavenumbers, cm⁻¹: 32, 62, 108, 111, 145, 195, 205, 230, 285, 304, 348, 359, 428, 463, 512, 539, 570, 690, 789, 839, 846, 860, 929, 964, 976, 988, 1010, 1020, 1031, 1082, 1089, 1124, 1136, 1176, 1198, 1229, 1264, 1300, 1328, 1338, 1356, 1379, 1396, 1434, 1461, 1465, 1490, 1518, 1723, 3058, 3059, 3114, 3154, 3158, 3164, 3166, 3170, 3176, 3192, 3253
Zero-point energy: 4.773 eV
Entropy at 298.15 K (vibrations below 60 cm^-1 counted as 60): 450.6 J/(mol K)
Rotational constants (GHz): 1.698, 0.516, 0.446

22
CS(=O)(=O)[C@@H]1C[C@@H]1/C=C/CF
H 1.095 -2.421 1.417
C 1.068 1.850 -0.387
C -2.236 0.338 0.657
F 3.193 1.705 -1.395
C 0.026 1.015 -0.394
H -1.259 -0.905 2.230
O -1.514 -3.187 0.780
H -2.586 0.167 -0.351
H 1.489 1.581 -2.464
H -0.555 1.359 1.660
H -2.962 0.724 1.355
H 1.359 2.364 0.522
S -0.873 -2.054 0.183
O -1.139 -1.718 -1.187
C -1.243 -0.655 1.179
H 1.140 -3.117 -0.225
C -0.799 0.750 0.799
H 1.371 -1.357 -0.004
C 1.879 2.123 -1.603
C 0.870 -2.247 0.368
H -0.246 0.498 -1.306
H 1.922 3.187 -1.833

**CS(=O)(=O)[C@@H]1C[C@H]1/C=C/CF, C7H11FO2S**

Vibrational wavenumbers, cm⁻¹: 35, 50, 81, 95, 148, 171, 198, 226, 266, 320, 333, 400, 421, 433, 518, 523, 596, 722, 782, 821, 829, 926, 949, 966, 976, 986, 996, 1009, 1041, 1080, 1101, 1124, 1137, 1164, 1180, 1224, 1259, 1287, 1320, 1336, 1353, 1373, 1413, 1425, 1462, 1463, 1490, 1517, 1726, 3060, 3062, 3115, 3143, 3146, 3164, 3168, 3168, 3175, 3196, 3246
Zero-point energy: 4.767 eV
Entropy at 298.15 K (vibrations below 60 cm^-1 counted as 60): 456.6 J/(mol K)
Rotational constants (GHz): 2.106, 0.404, 0.387

22
CS(=O)(=O)[C@@H]1C[C@H]1/C=C/CF
H 1.754 0.341 2.205
H 0.715 -1.977 0.500
O 0.143 2.042 -2.275
F 0.796 -3.104 2.980
C 0.679 0.770 0.353
O -0.045 -0.358 -2.899
S -0.510 0.770 -2.148
C 1.196 -1.471 1.329
C -0.656 1.420 0.580
H -2.273 1.269 -3.565
C -2.222 1.000 -2.513
H 2.520 -3.031 1.966
H 1.386 1.394 -0.181
H -0.943 -0.636 -0.262
H -1.203 1.154 1.472
C 1.793 -2.335 2.383
H -2.613 1.802 -1.894
H -2.750 0.066 -2.337
C 1.251 -0.140 1.372
H -0.776 2.431 0.222
H 2.266 -1.740 3.162
C -0.511 0.335 -0.452

**CS(=O)(=O)[C@@H]1C[C@H]1/C=C\CF, C7H11FO2S**

Vibrational wavenumbers, cm⁻¹: 12, 39, 65, 87, 160, 200, 207, 238, 286, 314, 322, 375, 410, 509, 523, 548, 586, 716, 771, 793, 865, 908, 916, 963, 972, 990, 1000, 1004, 1035, 1067, 1086, 1098, 1123, 1179, 1194, 1220, 1271, 1283, 1296, 1355, 1364, 1380, 1406, 1461, 1462, 1468, 1490, 1525, 1716, 3061, 3071, 3128, 3141, 3154, 3167, 3173, 3181, 3188, 3197, 3254
Zero-point energy: 4.772 eV
Entropy at 298.15 K (vibrations below 60 cm^-1 counted as 60): 455.6 J/(mol K)
Rotational constants (GHz): 1.725, 0.491, 0.432

22
CS(=O)(=O)[C@@H]1C[C@H]1/C=C\CF
O -1.858 -1.284 1.640
H -0.783 1.815 -3.471
C -0.343 1.273 1.668
H 1.666 1.853 -0.145
C 0.375 -0.017 1.415
F 0.073 0.012 -3.637
C -0.178 0.783 0.256
H -1.076 0.370 -0.181
H 1.445 -0.061 1.561
S -0.455 -1.495 1.858
C -0.400 1.034 -2.815
O 0.020 -1.915 3.142
H -1.333 1.207 2.092
H -1.223 0.628 -2.231
H 0.266 2.103 1.993
H -0.151 -2.304 -0.337
H 1.520 2.034 -2.497
C 0.117 -2.653 0.656
H 1.193 -2.767 0.760
C 0.795 1.433 -0.638
C 0.713 1.544 -1.968
H -0.385 -3.592 0.880

**CNc1cc(NC(=O)Nc2ccccc2O)cc(C(F)(F)F)c1, C15H14F3N3O2**

Vibrational wavenumbers, cm⁻¹: 10, 14, 26, 39, 73, 81, 97, 131, 138, 154, 174, 203, 238, 245, 258, 290, 298, 313, 334, 338, 348, 394, 435, 443, 455, 472, 489, 518, 534, 540, 564, 574, 588, 616, 631, 658, 686, 696, 713, 730, 736, 750, 761, 791, 822, 863, 864, 873, 886, 899, 913, 949, 987, 998, 1008, 1048, 1068, 1107, 1120, 1132, 1155, 1170, 1181, 1185, 1215, 1223, 1238, 1272, 1290, 1292, 1298, 1333, 1349, 1354, 1384, 1425, 1445, 1456, 1484, 1498, 1501, 1528, 1532, 1546, 1560, 1584, 1644, 1653, 1655, 1668, 1735, 3006, 3085, 3148, 3168, 3192, 3197, 3206, 3211, 3212, 3214, 3456, 3601, 3636, 3644
Zero-point energy: 7.621 eV
Entropy at 298.15 K (vibrations below 60 cm^-1 counted as 60): 618.2 J/(mol K)
Rotational constants (GHz): 0.457, 0.116, 0.109

37
CNc1cc(NC(=O)Nc2ccccc2O)cc(C(F)(F)F)c1
H 3.344 1.543 0.028
C 0.584 -3.659 -1.055
H 2.001 3.297 1.928
H -0.193 -0.667 0.103
H 1.294 0.869 -0.689
H -1.554 0.619 -2.743
C 0.004 -2.689 -0.227
H -2.735 2.231 -1.176
C -2.606 4.309 0.543
H 1.305 -5.649 -1.181
H 2.588 0.713 1.398
H -0.241 -4.477 2.652
C -0.273 3.484 0.811
O -1.002 -1.701 -2.750
F -3.406 4.553 -0.500
N -0.982 0.405 -1.945
H 0.805 -6.198 1.190
C 0.857 -4.919 -0.523
N -0.209 -1.349 -0.638
F -2.142 5.485 0.975
C -1.499 3.359 0.187
C 2.978 1.673 1.046
C -0.293 -3.003 1.099
O 0.941 -3.421 -2.336
C 0.507 1.550 -0.401
H -0.754 -2.246 1.722
C -1.764 2.329 -0.714
C -0.748 1.427 -1.002
H 0.276 -2.815 -2.721
C 0.753 2.570 0.522
C -0.740 -0.943 -1.820
H 3.821 1.955 1.669
F -3.381 3.814 1.519
H -0.095 4.295 1.503
C -0.006 -4.255 1.621
C 0.577 -5.216 0.801
N 1.990 2.727 1.102